## Geometry, computed (isolated molecules, Å, at the energy minimum)

### O=C(C[C@]12CCCCCC[C@H]1C[C@@H](NO)[C@H]2O)c1ccccn1, C18H26N2O3

Rotational constants (GHz): 0.463, 0.172, 0.142

49
O=C(C[C@]12CCCCCC[C@H]1C[C@@H](NO)[C@H]2O)c1ccccn1
O 0.7975 1.9513 2.0038
C -0.2784 1.5706 1.5717
C -0.5701 0.1286 1.2552
C 0.5535 -0.6720 0.5728
C 1.1802 0.0739 -0.6216
C 0.2940 0.9885 -1.4775
C -1.0157 0.4600 -2.0555
C -0.9210 -0.7557 -2.9690
C -0.3886 -2.0418 -2.3288
C -0.9355 -2.3341 -0.9221
C 0.0158 -2.0951 0.2555
C 1.2584 -3.0051 0.2005
C 2.3490 -2.3143 1.0234
N 3.4734 -1.9161 0.1809
O 4.2857 -3.0982 0.0164
C 1.6610 -1.0689 1.5921
O 2.6254 -0.1004 1.9201
C -1.3751 2.5836 1.3868
C -1.1269 3.9139 1.7201
C -2.1411 4.8409 1.5358
C -3.3588 4.4027 1.0313
C -3.5106 3.0532 0.7336
N -2.5439 2.1508 0.9027
H -0.7949 -0.3409 2.2209
H -1.4914 0.0833 0.6829
H 1.6966 -0.6504 -1.2463
H 1.9767 0.7054 -0.2235
H 0.0564 1.8902 -0.9044
H 0.9184 1.3374 -2.3052
H -1.7240 0.2550 -1.2530
H -1.4672 1.2741 -2.6288
H -1.9250 -0.9535 -3.3539
H -0.3044 -0.5112 -3.8380
H 0.6992 -2.0206 -2.3068
H -0.6484 -2.8699 -2.9902
H -1.2099 -3.3903 -0.8645
H -1.8676 -1.7860 -0.7652
H -0.5478 -2.3851 1.1509
H 1.6192 -3.1228 -0.8213
H 1.0209 -4.0013 0.5723
H 2.7163 -2.9472 1.8356
H 4.0524 -1.2957 0.7370
H 4.3837 -3.1534 -0.9355
H 1.1315 -1.3910 2.5001
H 2.1501 0.7210 2.1115
H -0.1575 4.1875 2.1078
H -1.9867 5.8821 1.7794
H -4.1779 5.0878 0.8690
H -4.4469 2.6790 0.3408

### O=C(C[C@]12CCCCCC[C@H]1C[C@@H](NO)[C@@H]2O)c1ccccn1, C18H26N2O3

Rotational constants (GHz): 0.471, 0.173, 0.157

49
O=C(C[C@]12CCCCCC[C@H]1C[C@@H](NO)[C@@H]2O)c1ccccn1
O -1.9498 -1.0901 -1.6621
C -0.7376 -1.0214 -1.7236
C 0.1421 -1.2905 -0.5272
C 0.2547 -0.2095 0.5813
C 1.0849 -0.8350 1.6996
C 0.4208 -2.0552 2.3507
C 0.3800 -1.9795 3.8704
C -0.2468 -0.6848 4.3931
C -1.4897 -0.1997 3.6340
C -1.2712 0.8076 2.4879
C -1.1382 0.3237 1.0299
C -1.4161 1.5318 0.0838
C -0.1436 1.8003 -0.7197
N 0.1442 3.2300 -0.7959
O 1.1040 3.4343 -1.8547
C 0.9390 1.0640 0.0601
O 2.1596 0.8725 -0.6207
C -0.0926 -0.7295 -3.0559
C -0.8648 -0.7967 -4.2111
C -0.2639 -0.5069 -5.4274
C 1.0777 -0.1490 -5.4407
C 1.7665 -0.1024 -4.2348
N 1.2036 -0.3960 -3.0621
H 1.1498 -1.5335 -0.8614
H -0.2889 -2.1814 -0.0695
H 1.2697 -0.0657 2.4503
H 2.0646 -1.0928 1.2928
H -0.6083 -2.1394 1.9945
H 0.9182 -2.9763 2.0435
H -0.1937 -2.8306 4.2448
H 1.3880 -2.0805 4.2797
H 0.4925 0.1192 4.3951
H -0.5110 -0.8397 5.4405
H -2.1295 0.3051 4.3596
H -2.0731 -1.0515 3.2724
H -0.4349 1.4688 2.7382
H -2.1528 1.4521 2.4814
H -1.8958 -0.4435 0.8623
H -2.2645 1.3380 -0.5699
H -1.6469 2.4192 0.6772
H -0.2140 1.3980 -1.7340
H -0.6712 3.7009 -1.1732
H 1.9396 3.2588 -1.4117
H 1.1797 1.6870 0.9276
H 1.9622 0.4133 -1.4540
H -1.9067 -1.0670 -4.1292
H -0.8307 -0.5542 -6.3461
H 1.5857 0.0942 -6.3619
H 2.8093 0.1835 -4.2040